# Computed tautomeric equilibria (gas phase, 298.15 K, ±0.02 eV)

tautomer A: tautomer B; ΔH (A to B) (eV); ΔG (A to B) (eV)
N#Cc1nc2cc(CN)ccc2[nH]1: N#Cc1nc2ccc(CN)cc2[nH]1; -0.014; -0.018
N#Cc1nc2cc(F)ccc2[nH]1: N#Cc1nc2ccc(F)cc2[nH]1; -0.014; -0.014
N#Cc1nc2cc(N)ccc2[nH]1: N#Cc1nc2ccc(N)cc2[nH]1; -0.037; -0.035
N#Cc1nc2c([nH]1)=CC(=S)CC=2: N#Cc1nc2ccc(S)cc2[nH]1; -1.284; -1.296
N#CC1=NC2=CCC(S)=CC2=N1: N#Cc1nc2ccc(S)cc2[nH]1; -1.235; -1.251
N#Cc1nc2c([nH]1)C=CC(=S)C2: N#Cc1nc2ccc(S)cc2[nH]1; -0.847; -0.874
N#Cc1nc2c([nH]1)=CCC(=S)C=2: N#Cc1nc2ccc(S)cc2[nH]1; -1.364; -1.369
NC(=O)C1C=CC2=NC(Br)=NC2=C1: NC(=O)c1ccc2nc(Br)[nH]c2c1; -1.438; -1.421
N=C(O)c1ccc2[nH]c(Br)nc2c1: NC(=O)c1ccc2nc(Br)[nH]c2c1; -0.521; -0.531
N=C(O)c1ccc2nc(Br)[nH]c2c1: NC(=O)c1ccc2nc(Br)[nH]c2c1; -0.504; -0.514
NC(=O)c1ccc2[nH]c(Br)nc2c1: NC(=O)c1ccc2nc(Br)[nH]c2c1; -0.007; -0.005
NC(O)=c1ccc2c(c1)N=C(C1CC1)N=2: NC(=O)c1ccc2nc(C3CC3)[nH]c2c1; -1.492; -1.477
N=C(O)c1ccc2[nH]c(C3CC3)nc2c1: NC(=O)c1ccc2nc(C3CC3)[nH]c2c1; -0.520; -0.527
NC(=O)C1C=CC2=NC(C3CC3)=NC2=C1: NC(=O)c1ccc2nc(C3CC3)[nH]c2c1; -1.445; -1.425
NC(=O)c1ccc2[nH]c(C3CC3)nc2c1: NC(=O)c1ccc2nc(C3CC3)[nH]c2c1; -0.016; -0.012
N=C(O)C1C=CC2=NC(CO)=NC2=C1: NC(=O)c1ccc2nc(CO)[nH]c2c1; -1.962; -1.972
N=C(O)c1ccc2[nH]c(CO)nc2c1: NC(=O)c1ccc2nc(CO)[nH]c2c1; -0.513; -0.526
NC(O)=c1ccc2c(c1)N=C(CO)N=2: NC(=O)c1ccc2nc(CO)[nH]c2c1; -1.410; -1.419
NC(=O)C1C=CC2=NC(CO)=NC2=C1: NC(=O)c1ccc2nc(CO)[nH]c2c1; -1.421; -1.416
N=C(O)C1C=CC2=NC(Cl)=NC2=C1: NC(=O)c1ccc2nc(Cl)[nH]c2c1; -1.961; -1.958
N=C(O)c1ccc2nc(Cl)[nH]c2c1: NC(=O)c1ccc2nc(Cl)[nH]c2c1; -0.505; -0.517
N=C(O)c1ccc2[nH]c(Cl)nc2c1: NC(=O)c1ccc2nc(Cl)[nH]c2c1; -0.520; -0.531
NC(=O)c1ccc2[nH]c(Cl)nc2c1: NC(=O)c1ccc2nc(Cl)[nH]c2c1; -0.008; -0.006